Distorted molecules: calculated positions (Å), displacements from the relaxed shape (Å), forces (eV/Å, ±0.009) and work on the way back, half of force times distance (eV); atoms in the order of the SMILES, hydrogens last

**C=C[C@@H]1C(=O)NC(=O)[C@@H]1C(N)=O**

atom x y z dx dy dz Fx Fy Fz work
C1 -0.176 -2.083 -1.484 0.000 0.000 0.000 -0.013 -0.015 -0.021 0.000
C2 0.135 -1.675 -0.256 0.000 0.000 0.000 -0.002 0.017 0.015 0.000
C3 -0.689 -0.732 0.591 0.000 0.000 0.000 0.033 0.007 -0.006 0.000
C4 -1.928 -0.287 -0.165 0.000 0.000 0.000 -0.058 -0.004 -0.026 0.000
O5 -2.937 -0.904 -0.377 0.000 0.000 0.000 0.048 0.031 0.012 0.000
N6 -1.674 0.995 -0.646 0.000 0.000 0.000 -0.016 -0.024 0.002 0.000
C7 -0.499 1.546 -0.193 0.000 0.000 0.000 0.014 0.018 0.004 0.000
O8 -0.041 2.603 -0.561 0.000 0.000 0.000 -0.006 -0.017 0.007 0.000
C9 0.036 0.604 0.877 0.000 0.000 0.000 -0.012 0.007 -0.016 0.000
C10 1.544 0.501 1.067 0.000 0.000 0.000 0.162 -0.025 0.040 0.000
N11 2.283 1.467 0.494 0.000 0.000 0.000 3.198 -0.026 0.491 0.000
O12 2.004 -0.406 1.737 0.000 0.000 0.000 -0.034 -0.012 0.004 0.000
H13 0.484 -2.754 -2.015 0.000 0.000 0.000 -0.003 0.004 0.004 0.000
H14 -1.089 -1.791 -1.984 0.000 0.000 0.000 0.006 0.001 0.004 0.000
H15 1.048 -2.009 0.217 0.000 0.000 0.000 0.003 0.000 0.002 0.000
H16 -0.979 -1.234 1.511 0.000 0.000 0.000 -0.003 -0.006 0.005 0.000
H17 -2.290 1.472 -1.286 0.000 0.000 0.000 0.010 -0.005 0.007 0.000
H18 -0.341 1.008 1.822 0.000 0.000 0.000 0.003 0.003 -0.004 0.000
H19 3.372 1.456 0.670 0.099 -0.002 0.016 -3.392 0.015 -0.516 0.172
H20 1.838 2.224 -0.002 0.000 0.000 0.000 0.059 0.032 -0.008 0.000

Sum of the work: 0.172 eV. Energy above the relaxed shape: 0.191 eV

**CS[C@@H]1CCC=C[C@H]1[Si](C)(C)C**

atom x y z dx dy dz Fx Fy Fz work
C1 -1.438 1.711 3.350 0.017 0.041 0.074 -1.582 -2.453 -4.599 0.234
S2 0.120 1.119 2.600 0.000 0.000 0.000 0.114 0.187 0.392 0.000
C3 -0.425 0.485 0.981 0.000 0.000 0.000 -0.188 0.091 0.059 0.000
C4 -1.352 -0.722 1.106 0.000 0.000 0.000 -0.040 -0.019 0.000 0.000
C5 -0.672 -1.900 1.792 0.000 0.000 0.000 0.019 -0.007 -0.009 0.000
C6 0.696 -2.141 1.231 0.000 0.000 0.000 0.009 0.046 -0.023 0.000
C7 1.365 -1.226 0.522 0.000 0.000 0.000 -0.008 -0.052 0.025 0.000
C8 0.834 0.134 0.175 0.000 0.000 0.000 -0.002 0.032 0.061 0.000
Si9 0.637 0.337 -1.701 0.000 0.000 0.000 -0.006 0.020 -0.011 0.000
C10 0.192 2.117 -2.065 0.000 0.000 0.000 0.013 -0.005 0.005 0.000
C11 2.284 -0.065 -2.488 0.000 0.000 0.000 -0.011 0.005 0.013 0.000
C12 -0.672 -0.795 -2.408 0.000 0.000 0.000 -0.010 0.003 0.000 0.000
H13 -2.120 0.836 3.487 0.000 0.000 0.000 0.549 0.756 0.257 0.000
H14 -1.235 2.186 4.208 0.000 0.000 0.000 0.716 1.673 3.017 0.000
H15 -1.942 2.368 2.596 0.000 0.000 0.000 0.428 -0.255 0.828 0.000
H16 -0.963 1.308 0.504 0.000 0.000 0.000 -0.012 -0.007 -0.025 0.000
H17 -2.264 -0.446 1.637 0.000 0.000 0.000 0.007 0.004 -0.001 0.000
H18 -1.654 -1.020 0.099 0.000 0.000 0.000 0.002 0.000 0.004 0.000
H19 -0.589 -1.707 2.865 0.000 0.000 0.000 0.002 -0.002 0.004 0.000
H20 -1.285 -2.796 1.682 0.000 0.000 0.000 -0.010 0.000 0.000 0.000
H21 1.169 -3.093 1.441 0.000 0.000 0.000 0.006 -0.011 0.006 0.000
H22 2.358 -1.468 0.159 0.000 0.000 0.000 -0.010 0.009 0.005 0.000
H23 1.610 0.874 0.414 0.000 0.000 0.000 0.004 -0.004 0.002 0.000
H24 -0.786 2.384 -1.663 0.000 0.000 0.000 0.005 0.000 0.001 0.000
H25 0.164 2.290 -3.142 0.000 0.000 0.000 -0.002 0.003 0.004 0.000
H26 0.927 2.801 -1.637 0.000 0.000 0.000 -0.010 -0.003 -0.005 0.000
H27 2.256 0.144 -3.558 0.000 0.000 0.000 0.000 -0.002 -0.007 0.000
H28 3.087 0.533 -2.054 0.000 0.000 0.000 0.004 -0.001 0.002 0.000
H29 2.541 -1.117 -2.361 0.000 0.000 0.000 0.003 -0.003 -0.002 0.000
H30 -1.677 -0.496 -2.110 0.000 0.000 0.000 0.006 0.002 -0.006 0.000
H31 -0.515 -1.825 -2.087 0.000 0.000 0.000 0.002 -0.010 0.001 0.000
H32 -0.631 -0.773 -3.499 0.000 0.000 0.000 -0.002 -0.001 0.005 0.000

Sum of the work: 0.234 eV. Energy above the relaxed shape: 0.217 eV

**CO[C@@H]1COC(=O)[C@@H]1c1ccc(F)cc1**

atom x y z dx dy dz Fx Fy Fz work
C1 -0.350 1.962 -1.340 -0.019 -0.006 -0.022 3.200 1.074 8.597 0.128
O2 0.704 1.062 -1.579 0.006 0.035 -0.009 -0.280 -0.143 -0.483 0.001
C3 1.625 0.909 -0.528 0.061 0.072 -0.052 -4.425 -2.525 1.375 0.262
C4 2.876 0.458 -1.068 -0.046 0.049 -0.058 2.268 -0.706 4.142 0.190
O5 2.713 -0.984 -1.047 -0.148 0.033 0.107 6.349 1.695 -4.892 0.704
C6 1.821 -1.544 -0.403 -0.029 -0.020 0.007 -4.942 2.566 3.110 -0.057
O7 1.560 -2.689 -0.399 -0.027 0.001 -0.007 -0.212 -2.168 0.076 -0.002
C8 1.073 -0.330 0.401 -0.109 0.063 0.036 5.773 -1.235 -2.476 0.398
C9 -0.279 -0.499 0.617 -0.006 0.097 -0.039 -6.403 -1.719 0.370 0.071
C10 -1.283 -1.131 -0.349 -0.155 0.024 -0.055 6.380 1.894 1.248 0.506
C11 -2.570 -1.226 -0.062 -0.082 0.046 -0.021 4.195 2.791 3.517 0.145
C12 -2.949 -0.805 1.161 0.030 0.025 -0.014 -0.508 0.564 2.414 0.017
F13 -4.232 -0.907 1.390 0.061 0.036 -0.035 -2.242 -0.166 0.633 0.082
C14 -2.167 -0.347 2.210 -0.007 -0.061 0.064 3.034 -1.515 -6.817 0.183
C15 -0.800 -0.208 1.879 0.001 -0.034 0.005 0.325 1.467 0.793 0.023
H16 0.102 2.980 -1.075 0.007 0.025 0.041 -0.743 -1.077 -0.614 0.029
H17 -0.924 1.978 -2.091 0.011 -0.039 0.129 -4.040 0.275 -5.923 0.410
H18 -1.089 1.729 -0.382 -0.127 0.060 0.099 2.036 0.106 -2.146 0.232
H19 1.507 1.661 0.148 -0.124 -0.088 0.026 0.701 2.871 1.350 0.152
H20 3.801 0.780 -0.397 0.077 0.123 -0.083 -1.877 -1.053 -1.122 0.090
H21 3.025 0.950 -1.964 -0.098 0.113 0.023 0.385 -0.282 -2.473 0.063
H22 1.695 -0.446 1.308 -0.039 -0.120 -0.001 -0.503 0.830 0.083 0.040
H23 -0.787 -1.486 -1.239 -0.056 0.016 -0.002 -0.505 -0.167 -0.324 -0.013
H24 -3.075 -1.710 -0.684 0.089 -0.007 0.081 -5.124 -3.610 -4.789 0.409
H25 -2.540 -0.145 3.075 0.041 -0.180 -0.013 -2.257 1.315 5.109 0.198
H26 -0.151 0.356 2.615 -0.005 0.106 -0.009 -0.584 -1.083 -0.759 0.053

Sum of the work: 4.314 eV. Energy above the relaxed shape: 4.234 eV